## Electron affinities of radicals, computed (isolated molecules, 298.15 K, from a machine-learned potential, ±0.5 kcal/mol)

radical: anion | electron affinity (kcal/mol)
C=CC(O)[CH]C#N: C=CC(O)[CH-]C#N | 47.2
O=CCOC(=O)[CH]S: O=CCOC(=O)[CH-]S | 48.2
O=C[CH]OC(=O)CS: O=C[CH-]OC(=O)CS | 50.7
[O]CCSc1nnsn1: [O-]CCSc1nnsn1 | 58.0
CP(C)(=O)C=C[CH]C=O: CP(C)(=O)C=C[CH-]C=O | 58.7
O=CCOC(=O)C[S]: O=CCOC(=O)C[S-] | 62.2
C=CC([O])CC#N: C=CC([O-])CC#N | 64.9